# Calculated isomers of C12H13NO4 (gas phase, 298.15 K, ±0.3 kcal/mol)

isomer: enthalpy above the lowest of these (kcal/mol)
CC(=O)N[C@H]1COC(=O)[C@H]1Oc1ccccc1: 0.0
CC(=O)N[C@H]1COC(=O)[C@@H]1Oc1ccccc1: 0.6